Vibrations (computed, gas phase, harmonic)

N#C[C@@]1(NN)CC[C@@H]([C@@H](O)[C@H]2CCCSC2)C[C@@H]1C(=O)O, C14H23N3O3S:

Harmonic vibrations (cm^-1): 28, 32, 45, 51, 71, 100, 117, 130, 148, 153, 164, 196, 208, 228, 238, 266, 278, 285, 298, 315, 328, 350, 359, 367, 393, 404, 446, 456, 479, 492, 508, 580, 608, 625, 642, 655, 691, 712, 726, 783, 792, 813, 817, 839, 842, 854, 877, 904, 932, 935, 959, 963, 974, 1003, 1021, 1047, 1053, 1066, 1089, 1090, 1105, 1112, 1132, 1141, 1159, 1167, 1177, 1201, 1210, 1222, 1242, 1253, 1259, 1271, 1274, 1292, 1297, 1314, 1319, 1323, 1332, 1346, 1350, 1370, 1372, 1378, 1388, 1399, 1403, 1422, 1429, 1434, 1470, 1473, 1485, 1491, 1497, 1499, 1510, 1522, 1684, 1799, 2288, 2977, 2994, 3012, 3018, 3021, 3027, 3036, 3051, 3058, 3063, 3070, 3072, 3076, 3078, 3106, 3112, 3119, 3133, 3454, 3545, 3574, 3767, 3846
Zero-point energy: 235.7 kcal/mol
Entropy at 298.15 K (vibrations below 60 cm^-1 counted as 60): 625.5 J/(mol K)
Rotational constants (GHz): 0.558, 0.149, 0.138

N#C[C@@]1(NN)CC[C@@H]([C@H](O)[C@@H]2CCCSC2)C[C@@H]1C(=O)O, C14H23N3O3S:

Harmonic vibrations (cm^-1): 32, 38, 55, 56, 78, 107, 115, 120, 128, 154, 166, 183, 210, 222, 234, 263, 268, 277, 293, 300, 317, 344, 354, 373, 385, 414, 431, 456, 464, 497, 507, 567, 599, 612, 642, 655, 690, 700, 740, 787, 794, 806, 822, 824, 837, 841, 876, 915, 932, 941, 954, 960, 971, 999, 1016, 1055, 1065, 1078, 1089, 1100, 1106, 1111, 1127, 1132, 1158, 1172, 1179, 1206, 1215, 1225, 1233, 1254, 1268, 1281, 1288, 1298, 1317, 1321, 1326, 1326, 1345, 1352, 1359, 1364, 1382, 1388, 1389, 1392, 1398, 1413, 1418, 1424, 1469, 1472, 1484, 1490, 1497, 1502, 1507, 1516, 1676, 1807, 2271, 3000, 3007, 3015, 3021, 3028, 3030, 3034, 3044, 3072, 3074, 3074, 3077, 3084, 3087, 3099, 3107, 3124, 3132, 3457, 3471, 3597, 3756, 3818
Zero-point energy: 235.6 kcal/mol
Entropy at 298.15 K (vibrations below 60 cm^-1 counted as 60): 629.3 J/(mol K)
Rotational constants (GHz): 0.563, 0.136, 0.128

N#CC1(NO)CCC1, C5H8N2O:

Harmonic vibrations (cm^-1): 119, 129, 170, 192, 265, 323, 369, 436, 530, 562, 634, 712, 792, 866, 905, 947, 966, 981, 1019, 1064, 1133, 1196, 1206, 1216, 1265, 1283, 1292, 1308, 1375, 1473, 1483, 1490, 1510, 2280, 3079, 3088, 3097, 3139, 3149, 3162, 3471, 3834
Zero-point energy: 82.2 kcal/mol
Entropy at 298.15 K (vibrations below 60 cm^-1 counted as 60): 363.7 J/(mol K)
Rotational constants (GHz): 2.695, 1.976, 1.433

N#C[C@@]1(NO)CCC[C@@H]1O, C6H10N2O2:

Harmonic vibrations (cm^-1): 90, 105, 126, 137, 187, 215, 308, 326, 356, 365, 420, 483, 518, 599, 618, 644, 736, 797, 852, 924, 956, 988, 1031, 1036, 1063, 1073, 1120, 1146, 1209, 1227, 1248, 1270, 1298, 1321, 1341, 1341, 1363, 1390, 1438, 1485, 1492, 1499, 1520, 2279, 3034, 3069, 3078, 3086, 3117, 3132, 3142, 3499, 3828, 3834
Zero-point energy: 104.0 kcal/mol
Entropy at 298.15 K (vibrations below 60 cm^-1 counted as 60): 407.4 J/(mol K)
Rotational constants (GHz): 1.680, 1.240, 1.052

N#C[C@@]1(NO)CCC[C@H]1O, C6H10N2O2:

Harmonic vibrations (cm^-1): 79, 98, 122, 133, 165, 220, 292, 322, 368, 391, 439, 474, 489, 592, 661, 675, 690, 793, 867, 922, 930, 990, 1014, 1038, 1048, 1084, 1139, 1146, 1208, 1234, 1258, 1266, 1302, 1317, 1338, 1355, 1362, 1376, 1442, 1492, 1495, 1502, 1522, 2275, 3056, 3065, 3080, 3081, 3116, 3131, 3141, 3477, 3791, 3834
Zero-point energy: 103.9 kcal/mol
Entropy at 298.15 K (vibrations below 60 cm^-1 counted as 60): 410.0 J/(mol K)
Rotational constants (GHz): 1.706, 1.192, 1.110

N#C[C@@]1(NO)CCCCN1, C6H11N3O:

Harmonic vibrations (cm^-1): 110, 128, 143, 182, 240, 269, 326, 359, 378, 434, 452, 467, 543, 591, 669, 699, 814, 851, 867, 878, 932, 957, 962, 1019, 1077, 1083, 1118, 1139, 1166, 1206, 1248, 1278, 1305, 1317, 1365, 1374, 1380, 1395, 1410, 1477, 1490, 1491, 1502, 1512, 1519, 2278, 2974, 3038, 3044, 3047, 3093, 3098, 3101, 3115, 3477, 3530, 3830
Zero-point energy: 112.6 kcal/mol
Entropy at 298.15 K (vibrations below 60 cm^-1 counted as 60): 393.6 J/(mol K)
Rotational constants (GHz): 2.027, 1.099, 1.015